## Calculated loss of water by substituent (isolated molecules, 298.15 K, from a machine-learned potential, ±0.6 kcal/mol)

| substituent | molecule | product | reaction enthalpy (kcal/mol) |
| --- | --- | --- | --- |
| trimethylsilyl | COCC(O)[Si](C)(C)C | COC=C[Si](C)(C)C + O | 1.6 |
| propynyl | CC#CC(O)COC | CC#CC=COC + O | 2.6 |
| vinyl | C=CC(O)COC | C=CC=COC + O | 3.1 |
| 2-furyl | COCC(O)c1ccco1 | COC=Cc1ccco1 + O | 3.4 |
| 4-nitrophenyl | COCC(O)c1ccc([N+](=O)[O-])cc1 | COC=Cc1ccc([N+](=O)[O-])cc1 + O | 5.5 |
| H | COCCO | C=COC + O | 5.5 |
| mercapto | COCC(O)S | COC=CS + O | 8.1 |